Bonds broken and formed, calculated (gas phase, 298.15 K, bond dissociation enthalpies in kJ/mol, from a machine-learned potential, ±2 kJ/mol)

CCc1ccc(NC(C)=O)s1 + hydrogen ([H][H]) -> acetamide (CC(N)=O) + 2-ethylthiophene (CCc1cccs1)
Broken: N-C in CCc1ccc(NC(C)=O)s1 468.5, H-H in hydrogen ([H][H]) 435.4
Formed: N-H in acetamide (CC(N)=O) 466.9, C-H in 2-ethylthiophene (CCc1cccs1) 491.7
ΔH = 903.9 - 958.6 = -54.7 kJ/mol